Calculated conformers (gas phase, atoms numbered as in the SMILES, hydrogens last, from a machine-learned potential, ±0.004 eV)

**CS(=O)(=O)[C@H]1CC[C@H](CN)C1=O**

conformer: shape, ΔE (eV)
1: C1-S2-C5-C6 175°; C7-C8-C9-N10 -64°; C8-C9-N10-H24 -80°, 0.000
2: C1-S2-C5-C6 177°; C7-C8-C9-N10 -55°; C8-C9-N10-H24 80°, 0.045
3: C1-S2-C5-C6 175°; C7-C8-C9-N10 174°; C8-C9-N10-H24 -62°, 0.046
4: C1-S2-C5-C6 176°; C7-C8-C9-N10 62°; C8-C9-N10-H24 -174°, 0.064
5: C1-S2-C5-C6 178°; C7-C8-C9-N10 66°; C8-C9-N10-H24 69°, 0.083

**CS(=O)(=O)[C@H]1CC[C@@H](CN)C1=O**

1: C1-S2-C5-C6 175°; C7-C8-C9-N10 47°; C8-C9-N10-H24 71°; hydrogen bond N10-H···O3 2.21 Å, 0.000
2: C1-S2-C5-C6 177°; C7-C8-C9-N10 -66°; C8-C9-N10-H24 71°, 0.013
3: C1-S2-C5-C6 175°; C7-C8-C9-N10 -173°; C8-C9-N10-H24 -54°, 0.018
4: C1-S2-C5-C6 -158°; C7-C8-C9-N10 70°; C8-C9-N10-H24 179°, 0.025
5: C1-S2-C5-C6 176°; C7-C8-C9-N10 -64°; C8-C9-N10-H24 -73°, 0.041

**CS(=O)(=O)[C@H]1CC[C@@H](OC(F)(F)F)C1=O**

1: C1-S2-C5-C6 179°; C7-C8-O9-C10 -96°; C8-O9-C10-F11 57°, 0.000
2: C1-S2-C5-C6 -180°; C7-C8-O9-C10 -132°; C8-O9-C10-F11 63°, 0.004
3: C1-S2-C5-C6 -180°; C7-C8-O9-C10 -167°; C8-O9-C10-F11 22°, 0.088
4: C1-S2-C5-C6 178°; C7-C8-O9-C10 -170°; C8-O9-C10-F11 177°, 0.088

**CS(=O)(=O)[C@H]1CC[C@H](S(C)(=O)=O)C1=O**

1: C1-S2-C5-C6 176°; C7-C8-S9-C10 176°, 0.000
2: C1-S2-C5-C6 176°; C7-C8-S9-C10 176°, 0.092
3: C1-S2-C5-C6 70°; C7-C8-S9-C10 177°, 0.164
4: C1-S2-C5-C6 -80°; C7-C8-S9-C10 177°, 0.251

**CS(=O)(=O)[C@H]1CC[C@H]([N+](=O)[O-])C1=O**

1: C1-S2-C5-C6 176°; C7-C8-N9-O10 -72°, 0.000
2: C1-S2-C5-C6 176°; C7-C8-N9-O10 -46°, 0.044
3: C1-S2-C5-C6 71°; C7-C8-N9-O10 -59°, 0.184

**CS(=O)(=O)[C@H]1CC[C@H](c2ccc(Cl)cc2)C1=O**

1: C1-S2-C5-C6 175°; C7-C8-C9-C10 -3°, 0.000
2: C1-S2-C5-C6 177°; C7-C8-C9-C10 -12°, 0.011
3: C1-S2-C5-C6 176°; C7-C8-C9-C10 -89°, 0.055
4: C1-S2-C5-C6 60°; C7-C8-C9-C10 -3°, 0.184
5: C1-S2-C5-C6 -83°; C7-C8-C9-C10 179°, 0.184